Conformers (computed, gas phase, atoms numbered as in the SMILES, hydrogens last, ±0.004 eV)

CC(C)c1[nH]nc([C@@H](O)C(F)F)c1C(F)(F)F:

conformer  shape                                                                                                                           energy above the lowest (eV)
1          C1-C2-C4-N5 85°; N6-C7-C8-O9 -23°; C7-C8-O9-H27 30°; C7-C8-C10-F11 -57°; C7-C13-C14-F15 -139°; hydrogen bond O9-H···N6 2.15 Å   0.000
2          C1-C2-C4-N5 -132°; N6-C7-C8-O9 -23°; C7-C8-O9-H27 30°; C7-C8-C10-F11 62°; C7-C13-C14-F15 99°; hydrogen bond O9-H···N6 2.13 Å    0.041
3          C1-C2-C4-N5 -45°; N6-C7-C8-O9 -20°; C7-C8-O9-H27 34°; C7-C8-C10-F11 176°; C7-C13-C14-F15 -121°; hydrogen bond O9-H···N6 2.18 Å  0.049
4          C1-C2-C4-N5 -85°; N6-C7-C8-O9 -100°; C7-C8-O9-H27 -175°; C7-C8-C10-F11 70°; C7-C13-C14-F15 134°                                 0.051
5          C1-C2-C4-N5 -132°; N6-C7-C8-O9 -93°; C7-C8-O9-H27 -176°; C7-C8-C10-F11 69°; C7-C13-C14-F15 100°                                 0.095

CNc1ccccc1C/C(=N/OC(=O)Nc1ccccc1)[N+](=O)[O-]:

conformer  shape                                                                                                                                 energy above the lowest (eV)
1          C1-N2-C3-C4 -11°; C7-C8-C9-C10 106°; C8-C9-C10-N11 105°; C10-N11-O12-C13 156°; N11-O12-C13-O14 -12°; hydrogen bond N2-H···N11 2.19 Å  0.000
2          C1-N2-C3-C4 -11°; C7-C8-C9-C10 107°; C8-C9-C10-N11 105°; C10-N11-O12-C13 154°; N11-O12-C13-O14 -11°; hydrogen bond N2-H···N11 2.17 Å  0.000
3          C1-N2-C3-C4 -11°; C7-C8-C9-C10 106°; C8-C9-C10-N11 104°; C10-N11-O12-C13 154°; N11-O12-C13-O14 -10°; hydrogen bond N2-H···N11 2.17 Å  0.001
4          C1-N2-C3-C4 4°; C7-C8-C9-C10 -114°; C8-C9-C10-N11 -10°; C10-N11-O12-C13 135°; N11-O12-C13-O14 -14°; hydrogen bond N2-H···N11 2.21 Å   0.089
5          C1-N2-C3-C4 12°; C7-C8-C9-C10 110°; C8-C9-C10-N11 128°; C10-N11-O12-C13 -179°; N11-O12-C13-O14 180°                                   0.116

CC(=O)CCC(=N)OC[S@@](C)=O:

conformer  shape                                                                                       energy above the lowest (eV)
1          C1-C2-C4-C5 159°; C2-C4-C5-C6 -69°; C4-C5-C6-N7 96°; C5-C6-O8-C9 159°; C6-O8-C9-S10 -99°    0.000
2          C1-C2-C4-C5 -150°; C2-C4-C5-C6 79°; C4-C5-C6-N7 138°; C5-C6-O8-C9 178°; C6-O8-C9-S10 -173°  0.038
3          C1-C2-C4-C5 -178°; C2-C4-C5-C6 178°; C4-C5-C6-N7 112°; C5-C6-O8-C9 172°; C6-O8-C9-S10 -81°  0.116
4          C1-C2-C4-C5 169°; C2-C4-C5-C6 -63°; C4-C5-C6-N7 -45°; C5-C6-O8-C9 -177°; C6-O8-C9-S10 80°   0.130
5          C1-C2-C4-C5 168°; C2-C4-C5-C6 -59°; C4-C5-C6-N7 151°; C5-C6-O8-C9 178°; C6-O8-C9-S10 109°   0.139

CC(=O)NCOC(=O)Cc1ccc(Cl)cc1:

conformer  shape                                                                                     energy above the lowest (eV)
1          C1-C2-N4-C5 -167°; C2-N4-C5-O6 73°; N4-C5-O6-C7 64°; C5-O6-C7-O8 12°; O6-C7-C9-C10 84°    0.000
2          C1-C2-N4-C5 -168°; C2-N4-C5-O6 74°; N4-C5-O6-C7 64°; C5-O6-C7-O8 12°; O6-C7-C9-C10 85°    0.001
3          C1-C2-N4-C5 -173°; C2-N4-C5-O6 90°; N4-C5-O6-C7 69°; C5-O6-C7-O8 -2°; O6-C7-C9-C10 -77°   0.065
4          C1-C2-N4-C5 -172°; C2-N4-C5-O6 90°; N4-C5-O6-C7 69°; C5-O6-C7-O8 -2°; O6-C7-C9-C10 158°   0.078
5          C1-C2-N4-C5 -175°; C2-N4-C5-O6 91°; N4-C5-O6-C7 68°; C5-O6-C7-O8 -1°; O6-C7-C9-C10 -180°  0.088

N#C[C@@H](O[C@@H]1CC[C@@H](CCO)CCS1)[C@@]12CCCC[C@H]1CNCC2:

conformer  shape                                                                                                                                                                                                                           energy above the lowest (eV)
1          C2-C3-O4-C5 -112°; C3-O4-C5-C6 -170°; C7-C8-C9-C10 -72°; C8-C9-C10-O11 176°; C9-C10-O11-H36 179°; C3 on C15 axial; C24 on C15 equatorial; C21 on C20 equatorial; C3 on C15 axial; C16 on C15 equatorial; C19 on C20 equatorial  0.000
2          C2-C3-O4-C5 -64°; C3-O4-C5-C6 -84°; C7-C8-C9-C10 -54°; C8-C9-C10-O11 -54°; C9-C10-O11-H36 -64°                                                                                                                                  0.010
3          C2-C3-O4-C5 -62°; C3-O4-C5-C6 -115°; C7-C8-C9-C10 -171°; C8-C9-C10-O11 -78°; C9-C10-O11-H36 -66°                                                                                                                                0.068
4          C2-C3-O4-C5 -102°; C3-O4-C5-C6 -163°; C7-C8-C9-C10 71°; C8-C9-C10-O11 177°; C9-C10-O11-H36 58°                                                                                                                                  0.119
5          C2-C3-O4-C5 -92°; C3-O4-C5-C6 62°; C7-C8-C9-C10 -177°; C8-C9-C10-O11 171°; C9-C10-O11-H36 62°                                                                                                                                   0.178

N#C[C@@H](O[C@@H]1CC[C@@H](CCO)CCS1)[C@]12CCCC[C@H]1CNCC2:

conformer  shape                                                                                                                                                                                                                        energy above the lowest (eV)
1          C2-C3-O4-C5 -85°; C3-O4-C5-C6 58°; C7-C8-C9-C10 -158°; C8-C9-C10-O11 -176°; C9-C10-O11-H36 -61°; C3 on C15 equatorial; C24 on C15 axial; C21 on C20 equatorial; C3 on C15 axial; C16 on C15 equatorial; C19 on C20 axial     0.000
2          C2-C3-O4-C5 -124°; C3-O4-C5-C6 -172°; C7-C8-C9-C10 -69°; C8-C9-C10-O11 -60°; C9-C10-O11-H36 178°; C3 on C15 axial; C24 on C15 equatorial; C21 on C20 axial; C3 on C15 equatorial; C16 on C15 axial; C19 on C20 equatorial    0.004
3          C2-C3-O4-C5 -106°; C3-O4-C5-C6 -166°; C7-C8-C9-C10 -57°; C8-C9-C10-O11 -173°; C9-C10-O11-H36 -177°; C3 on C15 equatorial; C24 on C15 axial; C21 on C20 equatorial; C3 on C15 axial; C16 on C15 equatorial; C19 on C20 axial  0.039
4          C2-C3-O4-C5 -68°; C3-O4-C5-C6 -76°; C7-C8-C9-C10 -172°; C8-C9-C10-O11 170°; C9-C10-O11-H36 176°                                                                                                                              0.101
5          C2-C3-O4-C5 -113°; C3-O4-C5-C6 -172°; C7-C8-C9-C10 70°; C8-C9-C10-O11 -180°; C9-C10-O11-H36 -179°; C3 on C15 equatorial; C24 on C15 axial; C21 on C20 equatorial; C3 on C15 axial; C16 on C15 equatorial; C19 on C20 axial   0.216